Proton affinities of C#CCSCC=C (calculated, gas phase, 298.15 K, machine-learned potential, ±1.8 kJ/mol)

| ion formed | atom | proton affinity (kJ/mol) |
| --- | --- | --- |
| C#CC[SH+]CC=C | S | 833 |